**Calculated bond dissociation enthalpies of C=CC(OC(=O)CC1CO1)C(=C)C (isolated molecules, 298.15 K, ±0.6 kcal/mol)**

bond: radicals formed; bond dissociation enthalpy (kcal/mol)
- C-O: C=C[CH]C(=C)C + [O]C(=O)CC1CO1; 67.0
- C-H: C=C[C](OC(=O)CC1CO1)C(=C)C + [H]; 77.4
- C-C: C=C[CH]OC(=O)CC1CO1 + C=[C]C; 82.7
- C-C: [CH]=C + C=C(C)[CH]OC(=O)CC1CO1; 86.2
- C-H: [CH2]C(=C)C(C=C)OC(=O)CC1CO1 + [H]; 89.4
- C-C: C=CC(O[C]=O)C(=C)C + [CH2]C1CO1; 90.3
- C-C: [CH2]C(=O)OC(C=C)C(=C)C + [CH]1CO1; 92.0
- C-H: C=CC(OC(=O)[CH]C1CO1)C(=C)C + [H]; 93.0
- C-O: C=CC([O])C(=C)C + O=[C]CC1CO1; 101.4
- C-C: C=[C]C(C=C)OC(=O)CC1CO1 + [CH3]; 101.7
- C-H: C=CC(OC(=O)C[C]1CO1)C(=C)C + [H]; 104.0
- C-H: C=CC(OC(=O)CC1[CH]O1)C(=C)C + [H]; 104.0
- C-H: C=[C]C(OC(=O)CC1CO1)C(=C)C + [H]; 109.5
- C-H: [CH]=CC(OC(=O)CC1CO1)C(=C)C + [H]; 112.2
- C-H: [CH]=C(C)C(C=C)OC(=O)CC1CO1 + [H]; 112.4